**Interaction energies, computed (isolated molecules, molecules kept rigid in the shapes that they have in contact, zero with the same shapes far apart, ±0.4 kJ/mol)**

**N#CC[C@@H]1C=N1 and C#N, N···C**

distance (Å)	energy (kJ/mol)
2.72	-19
2.92	-26
3.12	-28
3.32	-27
3.52	-25
3.82	-21
4.12	-17
4.62	-12
5.12	-8
6.12	-3
7.12	-2
9.12	0

**BrCCBr and O=c1cccc[nH]1, Br···H**

distance (Å)	energy (kJ/mol)
2.18	-14
2.38	-30
2.58	-34
2.78	-32
2.98	-28
3.28	-21
3.58	-16
4.08	-10
4.58	-6
5.58	-3
6.58	-1
8.58	0

**CCO and C#C, O···H**

distance (Å)	energy (kJ/mol)
1.75	-5
1.95	-14
2.15	-16
2.35	-15
2.55	-13
2.85	-10
3.15	-7
3.65	-4
4.15	-3
5.15	-1
6.15	-1
8.15	0

**C[S@@](=O)C1=CC1 and CN(C)C, S···C**

distance (Å)	energy (kJ/mol)
3.72	-9
3.92	-19
4.12	-21
4.32	-20
4.52	-17
4.82	-13
5.12	-10
5.62	-6
6.12	-4
7.12	-1
8.12	-1
10.12	0

**C=C(O)CO and CO, H···O**

distance (Å)	energy (kJ/mol)
1.52	-19
1.72	-37
1.92	-42
2.12	-39
2.32	-35
2.62	-27
2.92	-20
3.42	-12
3.92	-7
4.92	-3
5.92	-1
7.92	0

**CCNC(N)=S and Cc1ccccc1, C···C**

distance (Å)	energy (kJ/mol)
2.90	-18
3.10	-31
3.30	-34
3.50	-32
3.70	-29
4.00	-23
4.30	-17
4.80	-11
5.30	-7
6.30	-3
7.30	-2
9.30	-1